Effects of one substituent (computed, isolated molecules, 298.15 K, ±0.5 kcal/mol):

Bond dissociation enthalpy

substituent,molecule,product,bond dissociation enthalpy (kcal/mol)
dimethylamino,CN(C)CC(=O)c1ccccc1,CN(C)CC(=O)c1c[c]ccc1 + [H],112.6
tert-butyl,CC(C)(C)CC(=O)c1ccccc1,CC(C)(C)CC(=O)c1c[c]ccc1 + [H],112.6
cyclopropyl,O=C(CC1CC1)c1ccccc1,O=C(CC1CC1)c1c[c]ccc1 + [H],112.6
isopropyl,CC(C)CC(=O)c1ccccc1,CC(C)CC(=O)c1c[c]ccc1 + [H],112.7
benzyl,O=C(CCc1ccccc1)c1ccccc1,O=C(CCc1ccccc1)c1c[c]ccc1 + [H],112.7
ethyl,CCCC(=O)c1ccccc1,CCCC(=O)c1c[c]ccc1 + [H],112.7
methyl,CCC(=O)c1ccccc1,CCC(=O)c1c[c]ccc1 + [H],112.7
phenyl,O=C(Cc1ccccc1)c1ccccc1,O=C(Cc1ccccc1)c1c[c]ccc1 + [H],112.7
aminomethyl,NCCC(=O)c1ccccc1,NCCC(=O)c1c[c]ccc1 + [H],112.7
amino,NCC(=O)c1ccccc1,NCC(=O)c1c[c]ccc1 + [H],112.7
vinyl,C=CCC(=O)c1ccccc1,C=CCC(=O)c1c[c]ccc1 + [H],112.7
methylthio,CSCC(=O)c1ccccc1,CSCC(=O)c1c[c]ccc1 + [H],112.7
methoxy,COCC(=O)c1ccccc1,COCC(=O)c1c[c]ccc1 + [H],112.7
acetyl,CC(=O)CC(=O)c1ccccc1,CC(=O)CC(=O)c1c[c]ccc1 + [H],112.8
mercapto,O=C(CS)c1ccccc1,O=C(CS)c1c[c]ccc1 + [H],112.8
methoxycarbonyl,COC(=O)CC(=O)c1ccccc1,COC(=O)CC(=O)c1c[c]ccc1 + [H],112.8
carbamoyl,NC(=O)CC(=O)c1ccccc1,NC(=O)CC(=O)c1c[c]ccc1 + [H],112.8
ethynyl,C#CCC(=O)c1ccccc1,C#CCC(=O)c1c[c]ccc1 + [H],112.8
hydroxymethyl,O=C(CCO)c1ccccc1,O=C(CCO)c1c[c]ccc1 + [H],112.8
acetoxy,CC(=O)OCC(=O)c1ccccc1,CC(=O)OCC(=O)c1c[c]ccc1 + [H],112.8
formyl,O=CCC(=O)c1ccccc1,O=CCC(=O)c1c[c]ccc1 + [H],112.8
fluoro,O=C(CF)c1ccccc1,O=C(CF)c1c[c]ccc1 + [H],112.9
acetamido,CC(=O)NCC(=O)c1ccccc1,CC(=O)NCC(=O)c1c[c]ccc1 + [H],112.9
chloro,O=C(CCl)c1ccccc1,O=C(CCl)c1c[c]ccc1 + [H],112.9
bromo,O=C(CBr)c1ccccc1,O=C(CBr)c1c[c]ccc1 + [H],112.9
hydroxy,O=C(CO)c1ccccc1,O=C(CO)c1c[c]ccc1 + [H],113.0
methylsulfonyl,CS(=O)(=O)CC(=O)c1ccccc1,CS(=O)(=O)CC(=O)c1c[c]ccc1 + [H],113.0
trifluoromethyl,O=C(CC(F)(F)F)c1ccccc1,O=C(CC(F)(F)F)c1c[c]ccc1 + [H],113.0
cyano,N#CCC(=O)c1ccccc1,N#CCC(=O)c1c[c]ccc1 + [H],113.1
carboxy,O=C(O)CC(=O)c1ccccc1,O=C(O)CC(=O)c1c[c]ccc1 + [H],113.2
nitro,O=C(C[N+](=O)[O-])c1ccccc1,O=C(C[N+](=O)[O-])c1c[c]ccc1 + [H],113.3

substituent,molecule,product,bond dissociation enthalpy (kcal/mol)
chloro,NCN1CCC(Cl)C1,NCN1[CH]C(Cl)CC1 + [H],87.2
fluoro,NCN1CCC(F)C1,NCN1[CH]C(F)CC1 + [H],87.4
methylsulfonyl,CS(=O)(=O)C1CCN(CN)C1,CS(=O)(=O)C1[CH]N(CN)CC1 + [H],87.8
nitro,NCN1CCC([N+](=O)[O-])C1,NCN1[CH]C([N+](=O)[O-])CC1 + [H],87.8
methylthio,CSC1CCN(CN)C1,CSC1[CH]N(CN)CC1 + [H],88.7
formyl,NCN1CCC(C=O)C1,NCN1[CH]C(C=O)CC1 + [H],89.0
acetyl,CC(=O)C1CCN(CN)C1,CC(=O)C1[CH]N(CN)CC1 + [H],89.1
acetoxy,CC(=O)OC1CCN(CN)C1,CC(=O)OC1[CH]N(CN)CC1 + [H],89.1
methoxy,COC1CCN(CN)C1,COC1[CH]N(CN)CC1 + [H],89.5
aminomethyl,NCC1CCN(CN)C1,NCC1[CH]N(CN)CC1 + [H],89.8
amino,NCN1CCC(N)C1,NCN1[CH]C(N)CC1 + [H],90.2
methyl,CC1CCN(CN)C1,CC1[CH]N(CN)CC1 + [H],90.2
methoxycarbonyl,COC(=O)C1CCN(CN)C1,COC(=O)C1[CH]N(CN)CC1 + [H],90.2
tert-butyl,CC(C)(C)C1CCN(CN)C1,CC(C)(C)C1[CH]N(CN)CC1 + [H],90.3
carboxy,NCN1CCC(C(=O)O)C1,NCN1[CH]C(C(=O)O)CC1 + [H],90.4
trifluoromethyl,NCN1CCC(C(F)(F)F)C1,NCN1[CH]C(C(F)(F)F)CC1 + [H],90.4
H,NCN1CCCC1,NCN1[CH]CCC1 + [H],90.4
mercapto,NCN1CCC(S)C1,NCN1[CH]C(S)CC1 + [H],90.5
benzyl,NCN1CCC(Cc2ccccc2)C1,NCN1[CH]C(Cc2ccccc2)CC1 + [H],90.5
hydroxy,NCN1CCC(O)C1,NCN1[CH]C(O)CC1 + [H],90.6
ethyl,CCC1CCN(CN)C1,CCC1[CH]N(CN)CC1 + [H],90.6
phenyl,NCN1CCC(c2ccccc2)C1,NCN1[CH]C(c2ccccc2)CC1 + [H],90.6
isopropyl,CC(C)C1CCN(CN)C1,CC(C)C1[CH]N(CN)CC1 + [H],90.6
cyclopropyl,NCN1CCC(C2CC2)C1,NCN1[CH]C(C2CC2)CC1 + [H],90.7
vinyl,C=CC1CCN(CN)C1,C=CC1[CH]N(CN)CC1 + [H],90.8
ethynyl,C#CC1CCN(CN)C1,C#CC1[CH]N(CN)CC1 + [H],91.1
cyano,N#CC1CCN(CN)C1,N#CC1[CH]N(CN)CC1 + [H],91.3
dimethylamino,CN(C)C1CCN(CN)C1,CN(C)C1[CH]N(CN)CC1 + [H],91.4
acetamido,CC(=O)NC1CCN(CN)C1,CC(=O)NC1[CH]N(CN)CC1 + [H],91.4
hydroxymethyl,NCN1CCC(CO)C1,NCN1[CH]C(CO)CC1 + [H],92.5
carbamoyl,NCN1CCC(C(N)=O)C1,NCN1[CH]C(C(N)=O)CC1 + [H],92.7

Deprotonation enthalpy

substituent,molecule,product,deprotonation enthalpy (kcal/mol)
nitro,Nc1cccc(C(=O)NC[N+](=O)[O-])c1,Nc1cccc(C(=O)N[CH-][N+](=O)[O-])c1,343.1
formyl,Nc1cccc(C(=O)NCC=O)c1,Nc1cccc(C(=O)N[CH-]C=O)c1,348.1
acetyl,CC(=O)CNC(=O)c1cccc(N)c1,CC(=O)[CH-]NC(=O)c1cccc(N)c1,350.7
carboxy,Nc1cccc(C(=O)NCC(=O)O)c1,Nc1cccc(C(=O)N[CH-]C(=O)O)c1,354.3
methoxycarbonyl,COC(=O)CNC(=O)c1cccc(N)c1,COC(=O)[CH-]NC(=O)c1cccc(N)c1,357.5
cyano,N#CCNC(=O)c1cccc(N)c1,N#C[CH-]NC(=O)c1cccc(N)c1,358.3
methylsulfonyl,CS(=O)(=O)CNC(=O)c1cccc(N)c1,CS(=O)(=O)[CH-]NC(=O)c1cccc(N)c1,360.0
carbamoyl,NC(=O)CNC(=O)c1cccc(N)c1,NC(=O)[CH-]NC(=O)c1cccc(N)c1,360.4